## Geometry, computed (isolated molecules, Å, at the energy minimum)

23
C8H13NO
H 1.07 -1.71 1.24
C 0.83 0.11 -3.75
H -0.75 -0.51 -1.59
H -3.31 1.13 4.64
C -0.74 0.21 1.04
H 0.17 -0.70 -4.03
C -2.48 0.83 4.04
H -0.32 1.18 -1.43
H 0.29 1.04 -3.93
H -1.08 1.24 0.86
C 0.06 0.16 -1.31
O 2.33 -0.25 -1.94
H 0.46 0.69 2.78
C 1.19 -0.02 -2.29
H 1.27 0.59 0.40
H -1.56 -0.46 0.79
H -0.16 -0.96 2.78
N 0.83 -1.50 0.28
C 0.45 -0.09 0.14
C -0.41 0.08 2.53
H 1.73 0.08 -4.36
H 1.68 -1.65 -0.26
C -1.54 0.48 3.38

Structure: C#CCC[C@@H](N)CC(C)=O